Computed effects of one substituent (isolated molecules, 298.15 K, from a machine-learned potential, ±0.5 kcal/mol)

Bond dissociation enthalpy:

substituent: molecule | product | bond dissociation enthalpy (kcal/mol)
4-fluorophenyl: CCCC(C#N)c1ccc(F)cc1 | [CH2]CC + N#C[CH]c1ccc(F)cc1 | 71.8
formyl: CCCC(C#N)C=O | [CH2]CC + N#C[CH]C=O | 77.9
cyclobutyl: CCCC(C#N)C1CCC1 | [CH2]CC + N#C[CH]C1CCC1 | 81.4
methyl: CCCC(C)C#N | [CH2]CC + C[CH]C#N | 81.6
H: CCCCC#N | [CH2]CC + [CH2]C#N | 83.5
nitro: CCCC(C#N)[N+](=O)[O-] | [CH2]CC + N#C[CH][N+](=O)[O-] | 86.1

substituent: molecule | product | bond dissociation enthalpy (kcal/mol)
acetyl: CC(=O)C(O)C(=O)CO | CC(=O)[CH]O + O=[C]CO | 67.3
2-thienyl: O=C(CO)C(O)c1cccs1 | O=[C]CO + O[CH]c1cccs1 | 69.7
isopropenyl: C=C(C)C(O)C(=O)CO | C=C(C)[CH]O + O=[C]CO | 70.2
4-(trifluoromethyl)phenyl: O=C(CO)C(O)c1ccc(C(F)(F)F)cc1 | O=[C]CO + O[CH]c1ccc(C(F)(F)F)cc1 | 70.3
cyano: N#CC(O)C(=O)CO | N#C[CH]O + O=[C]CO | 70.9
carboxy: O=C(O)C(O)C(=O)CO | O=C(O)[CH]O + O=[C]CO | 71.7
4-fluorophenyl: O=C(CO)C(O)c1ccc(F)cc1 | O=[C]CO + O[CH]c1ccc(F)cc1 | 71.9
4-methylphenyl: Cc1ccc(C(O)C(=O)CO)cc1 | Cc1ccc([CH]O)cc1 + O=[C]CO | 72.2
dihydroxyboryl: O=C(CO)C(O)B(O)O | O=[C]CO + O[CH]B(O)O | 76.5
chloromethyl: O=C(CO)C(O)CCl | O=[C]CO + O[CH]CCl | 80.2
trifluoromethyl: O=C(CO)C(O)C(F)(F)F | O=[C]CO + O[CH]C(F)(F)F | 80.4
fluoromethyl: O=C(CO)C(O)CF | O=[C]CO + O[CH]CF | 81.5
phenoxy: O=C(CO)C(O)Oc1ccccc1 | O=[C]CO + O[CH]Oc1ccccc1 | 82.8
trifluoromethoxy: O=C(CO)C(O)OC(F)(F)F | O=[C]CO + O[CH]OC(F)(F)F | 82.9
methoxy: COC(O)C(=O)CO | CO[CH]O + O=[C]CO | 83.0
benzyl: O=C(CO)C(O)Cc1ccccc1 | O=[C]CO + O[CH]Cc1ccccc1 | 83.0
H: O=C(CO)CO | O=[C]CO + [CH2]O | 83.8
ethyl: CCC(O)C(=O)CO | CC[CH]O + O=[C]CO | 84.1

Proton affinity:

substituent: molecule | product | proton affinity (kcal/mol)
cyano: N#CC1NC(=O)NC1=O | N#CC1NC(=O)NC1=[OH+] | 181.7
nitro: O=C1NC(=O)C([N+](=O)[O-])N1 | O=C1NC(=[OH+])C([N+](=O)[O-])N1 | 185.4
fluoro: O=C1NC(=O)C(F)N1 | O=C1NC(=[OH+])C(F)N1 | 186.1
trifluoromethyl: O=C1NC(=O)C(C(F)(F)F)N1 | O=C1NC(=[OH+])C(C(F)(F)F)N1 | 186.9
chloro: O=C1NC(=O)C(Cl)N1 | O=C1NC(=[OH+])C(Cl)N1 | 188.3
bromo: O=C1NC(=O)C(Br)N1 | O=C1NC(=[OH+])C(Br)N1 | 189.4
hydroxy: O=C1NC(=O)C(O)N1 | O=C1NC(=[OH+])C(O)N1 | 191.5
4-nitrophenyl: O=C1NC(=O)C(c2ccc([N+](=O)[O-])cc2)N1 | O=C1NC(=[OH+])C(c2ccc([N+](=O)[O-])cc2)N1 | 192.3
methylsulfonyl: CS(=O)(=O)C1NC(=O)NC1=O | CS(=O)(=O)C1NC(=O)NC1=[OH+] | 192.5
H: O=C1CNC(=O)N1 | O=C1NCC(=[OH+])N1 | 192.9
ethynyl: C#CC1NC(=O)NC1=O | C#CC1NC(=O)NC1=[OH+] | 193.0
4-pyridyl: O=C1NC(=O)C(c2ccncc2)N1 | O=C1NC(=[OH+])C(c2ccncc2)N1 | 194.5
carboxy: O=C1NC(=O)C(C(=O)O)N1 | O=C1NC(=[OH+])C(C(=O)O)N1 | 194.8
methoxy: COC1NC(=O)NC1=O | COC1NC(=O)NC1=[OH+] | 194.9
4-(trifluoromethyl)phenyl: O=C1NC(=O)C(c2ccc(C(F)(F)F)cc2)N1 | O=C1NC(=[OH+])C(c2ccc(C(F)(F)F)cc2)N1 | 195.0
methyl: CC1NC(=O)NC1=O | CC1NC(=O)NC1=[OH+] | 195.1
ethyl: CCC1NC(=O)NC1=O | CCC1NC(=O)NC1=[OH+] | 196.6
acetyl: CC(=O)C1NC(=O)NC1=O | CC(=O)C1NC(=O)NC1=[OH+] | 196.6
silyl: O=C1NC(=O)C([SiH3])N1 | O=C1NC(=[OH+])C([SiH3])N1 | 196.8
methylthio: CSC1NC(=O)NC1=O | CSC1NC(=O)NC1=[OH+] | 196.9
propynyl: CC#CC1NC(=O)NC1=O | CC#CC1NC(=O)NC1=[OH+] | 197.3
isopropyl: CC(C)C1NC(=O)NC1=O | CC(C)C1NC(=O)NC1=[OH+] | 197.7
4-fluorophenyl: O=C1NC(=O)C(c2ccc(F)cc2)N1 | O=C1NC(=[OH+])C(c2ccc(F)cc2)N1 | 197.9
carbamoyl: NC(=O)C1NC(=O)NC1=O | NC(=O)C1NC(=O)NC1=[OH+] | 198.2
isopropenyl: C=C(C)C1NC(=O)NC1=O | C=C(C)C1NC(=O)NC1=[OH+] | 198.4
tert-butyl: CC(C)(C)C1NC(=O)NC1=O | CC(C)(C)C1NC(=O)NC1=[OH+] | 199.0
cyclobutyl: O=C1NC(=O)C(C2CCC2)N1 | O=C1NC(=[OH+])C(C2CCC2)N1 | 199.0
2-thienyl: O=C1NC(=O)C(c2cccs2)N1 | O=C1NC(=[OH+])C(c2cccs2)N1 | 199.1
cyclopropyl: O=C1NC(=O)C(C2CC2)N1 | O=C1NC(=[OH+])C(C2CC2)N1 | 199.4
methoxycarbonyl: COC(=O)C1NC(=O)NC1=O | COC(=O)C1NC(=O)NC1=[OH+] | 199.7
phenyl: O=C1NC(=O)C(c2ccccc2)N1 | O=C1NC(=[OH+])C(c2ccccc2)N1 | 200.3
allyl: C=CCC1NC(=O)NC1=O | C=CCC1NC(=O)NC1=[OH+] | 200.4
dimethylamino: CN(C)C1NC(=O)NC1=O | CN(C)C1NC(=O)NC1=[OH+] | 200.6
hydroxymethyl: O=C1NC(=O)C(CO)N1 | O=C1NC(=[OH+])C(CO)N1 | 201.2
4-methylphenyl: Cc1ccc(C2NC(=O)NC2=O)cc1 | Cc1ccc(C2NC(=O)NC2=[OH+])cc1 | 202.0
4-methoxyphenyl: COc1ccc(C2NC(=O)NC2=O)cc1 | COc1ccc(C2NC(=O)NC2=[OH+])cc1 | 202.9
benzyl: O=C1NC(=O)C(Cc2ccccc2)N1 | O=C1NC(=[OH+])C(Cc2ccccc2)N1 | 203.0
trimethylsilyl: C[Si](C)(C)C1NC(=O)NC1=O | C[Si](C)(C)C1NC(=O)NC1=[OH+] | 203.4
carboxymethyl: O=C(O)CC1NC(=O)NC1=O | O=C(O)CC1NC(=O)NC1=[OH+] | 204.5
4-aminophenyl: Nc1ccc(C2NC(=O)NC2=O)cc1 | Nc1ccc(C2NC(=O)NC2=[OH+])cc1 | 204.7